**Computed conformers (gas phase, atoms numbered as in the SMILES, hydrogens last, from a machine-learned potential, ±0.4 kJ/mol)**

SCOCC1CC1

| conformer | shape | ΔE (kJ/mol) |
| --- | --- | --- |
| 1 | H8-S1-C2-O3 67°; S1-C2-O3-C4 65°; C2-O3-C4-C5 62°; O3-C4-C5-C6 -95° | 0.0 |
| 2 | H8-S1-C2-O3 69°; S1-C2-O3-C4 71°; C2-O3-C4-C5 -178°; O3-C4-C5-C6 152° | 0.4 |
| 3 | H8-S1-C2-O3 69°; S1-C2-O3-C4 71°; C2-O3-C4-C5 180°; O3-C4-C5-C6 -83° | 1.4 |
| 4 | H8-S1-C2-O3 65°; S1-C2-O3-C4 64°; C2-O3-C4-C5 58°; O3-C4-C5-C6 138° | 3.7 |
| 5 | H8-S1-C2-O3 -89°; S1-C2-O3-C4 71°; C2-O3-C4-C5 178°; O3-C4-C5-C6 -83° | 4.1 |

17
SCOCC1CC1 conformer 1, 0.0 kJ/mol
S 0.1093 1.9075 2.0050
C 0.0537 0.0866 2.0130
O -1.0501 -0.4806 1.3732
C -1.1224 -0.2501 -0.0288
C 0.0270 -0.8259 -0.8010
C 1.2186 0.0329 -1.1299
C 0.2339 -0.3280 -2.2036
H -0.9560 2.0792 2.7947
H 0.0191 -0.2570 3.0411
H 0.9964 -0.2193 1.5574
H -2.0574 -0.7179 -0.3311
H -1.1941 0.8248 -0.2252
H 0.2152 -1.8769 -0.6280
H 2.1900 -0.4364 -1.1563
H 1.2100 1.0526 -0.7718
H 0.5353 -1.0414 -2.9541
H -0.4287 0.4498 -2.5543

17
SCOCC1CC1 conformer 2, 0.4 kJ/mol
S -3.1262 0.2203 0.5687
C -2.2529 -0.7828 -0.6783
O -0.9456 -0.3822 -0.9444
C -0.0456 -0.6618 0.1195
C 1.3079 -0.1557 -0.2506
C 2.2327 0.2646 0.8570
C 1.6035 1.2983 -0.0342
H -3.2129 1.3199 -0.1869
H -2.7987 -0.7301 -1.6142
H -2.2933 -1.8050 -0.2905
H -0.3902 -0.1674 1.0336
H -0.0307 -1.7432 0.3008
H 1.7579 -0.6236 -1.1149
H 3.2854 0.0625 0.7371
H 1.8674 0.1846 1.8704
H 2.2333 1.8005 -0.7515
H 0.8080 1.9011 0.3785

17
SCOCC1CC1 conformer 3, 1.4 kJ/mol
S 2.1164 -2.7759 -0.1894
C 1.0376 -1.7936 -1.2816
O -0.0087 -1.1285 -0.6458
C 0.4235 -0.0333 0.1494
C -0.7695 0.6092 0.7744
C -1.5601 1.5986 -0.0274
C -0.6924 2.0723 1.1057
H 1.2028 -3.7103 0.0931
H 1.7139 -1.0939 -1.7816
H 0.5925 -2.4529 -2.0189
H 0.9480 0.6924 -0.4859
H 1.1237 -0.3884 0.9103
H -1.3208 -0.0197 1.4590
H -1.2222 1.7944 -1.0344
H -2.6298 1.6248 0.1076
H -1.1751 2.4111 2.0089
H 0.2202 2.5936 0.8566

17
SCOCC1CC1 conformer 4, 3.7 kJ/mol
S 0.4318 -1.5478 -2.7193
C 0.6982 -1.7335 -0.9263
O 1.3717 -0.6814 -0.3082
C 0.6928 0.5713 -0.3391
C -0.6735 0.5472 0.2809
C -1.0683 1.7072 1.1532
C -0.7793 0.3673 1.7673
H 1.7254 -1.5960 -3.0546
H -0.3022 -1.8818 -0.5143
H 1.2917 -2.6238 -0.7483
H 0.6352 0.9271 -1.3704
H 1.3406 1.2413 0.2241
H -1.4661 0.1227 -0.3200
H -0.3407 2.4927 1.2940
H -2.0940 2.0388 1.1176
H -1.6105 -0.2010 2.1547
H 0.1472 0.2497 2.3090

CO/C=C\[C@H]1C[C@@H]1c1ccco1

| conformer | shape | ΔE (kJ/mol) |
| --- | --- | --- |
| 1 | C1-O2-C3-C4 -171°; C3-C4-C5-C6 -33°; C6-C7-C8-C9 13° | 0.0 |
| 2 | C1-O2-C3-C4 -179°; C3-C4-C5-C6 -144°; C6-C7-C8-C9 149° | 0.5 |
| 3 | C1-O2-C3-C4 174°; C3-C4-C5-C6 -125°; C6-C7-C8-C9 -95° | 2.2 |
| 4 | C1-O2-C3-C4 174°; C3-C4-C5-C6 -138°; C6-C7-C8-C9 -100° | 2.6 |
| 5 | C1-O2-C3-C4 166°; C3-C4-C5-C6 147°; C6-C7-C8-C9 82° | 2.9 |

C(=N/c1ccc2nncnc2c1)/[C@H]1C[C@H]2CCCC[C@H]2S1

| conformer | shape | ΔE (kJ/mol) |
| --- | --- | --- |
| 1 | C1-N2-C3-C4 -119°; N2-C1-C13-C14 135°; C14 on C15 axial; S21 on C20 equatorial | 0.0 |
| 2 | C1-N2-C3-C4 -117°; N2-C1-C13-C14 134°; C14 on C15 axial; S21 on C20 equatorial | 0.1 |
| 3 | C1-N2-C3-C4 75°; N2-C1-C13-C14 133°; C14 on C15 axial; S21 on C20 equatorial | 0.8 |
| 4 | C1-N2-C3-C4 75°; N2-C1-C13-C14 138°; C14 on C15 axial; S21 on C20 equatorial | 0.9 |